**Conformers, computed (isolated molecules, atoms numbered as in the SMILES, hydrogens last, ±0.1 kcal/mol)**

O=C(CF)OC(=O)CC(F)(F)F:

conformer: shape, relative energy (kcal/mol)
1: O1-C2-C3-F4 -158°; O1-C2-O5-C6 -132°; C2-O5-C6-O7 17°; O5-C6-C8-C9 -173°; C6-C8-C9-F10 60°, 0.00
2: O1-C2-C3-F4 160°; O1-C2-O5-C6 131°; C2-O5-C6-O7 -15°; O5-C6-C8-C9 -83°; C6-C8-C9-F10 -177°, 0.46
3: O1-C2-C3-F4 -159°; O1-C2-O5-C6 -130°; C2-O5-C6-O7 12°; O5-C6-C8-C9 -90°; C6-C8-C9-F10 61°, 0.86
4: O1-C2-C3-F4 5°; O1-C2-O5-C6 172°; C2-O5-C6-O7 -2°; O5-C6-C8-C9 -180°; C6-C8-C9-F10 180°, 1.25
5: O1-C2-C3-F4 15°; O1-C2-O5-C6 158°; C2-O5-C6-O7 -8°; O5-C6-C8-C9 -89°; C6-C8-C9-F10 -61°, 1.64

16
O=C(CF)OC(=O)CC(F)(F)F conformer 1, 0.00 kcal/mol
O 0.063 0.551 -3.284
C -0.100 0.770 -2.129
C -1.071 1.805 -1.604
F -0.736 2.206 -0.332
O 0.678 0.133 -1.172
C 0.018 -0.423 -0.109
O -1.153 -0.647 -0.111
C 1.005 -0.709 0.986
C 0.417 -1.486 2.137
F -0.054 -2.670 1.749
F 1.370 -1.714 3.051
F -0.566 -0.826 2.741
H -2.071 1.377 -1.593
H -1.032 2.662 -2.271
H 1.387 0.238 1.363
H 1.845 -1.268 0.579

16
O=C(CF)OC(=O)CC(F)(F)F conformer 2, 0.46 kcal/mol
O 2.868 0.133 1.443
C 1.852 0.427 0.906
C 1.421 1.856 0.659
F 0.480 1.938 -0.335
O 1.022 -0.559 0.383
C -0.299 -0.497 0.713
O -0.726 0.181 1.599
C -1.110 -1.432 -0.144
C -1.466 -0.819 -1.481
F -2.231 -1.665 -2.176
F -0.386 -0.554 -2.215
F -2.147 0.317 -1.335
H 2.304 2.419 0.366
H 1.006 2.258 1.582
H -2.037 -1.658 0.374
H -0.552 -2.344 -0.338

16
O=C(CF)OC(=O)CC(F)(F)F conformer 3, 0.86 kcal/mol
O 2.685 1.363 0.145
C 1.501 1.406 0.070
C 0.741 2.613 -0.433
F -0.562 2.607 0.001
O 0.725 0.349 0.536
C -0.228 -0.138 -0.307
O -0.292 0.146 -1.466
C -1.141 -1.098 0.410
C -0.636 -2.521 0.323
F 0.562 -2.657 0.892
F -0.532 -2.930 -0.941
F -1.480 -3.345 0.949
H 1.241 3.500 -0.053
H 0.756 2.605 -1.521
H -1.224 -0.836 1.461
H -2.116 -1.065 -0.067

16
O=C(CF)OC(=O)CC(F)(F)F conformer 4, 1.25 kcal/mol
O -0.704 1.906 -2.630
C -0.864 1.063 -1.814
C -2.097 0.192 -1.703
F -2.907 0.473 -2.765
O 0.188 0.844 -0.912
C 0.112 0.024 0.176
O -0.857 -0.579 0.525
C 1.458 0.029 0.853
C 1.519 -0.852 2.074
F 2.747 -0.793 2.604
F 1.271 -2.128 1.783
F 0.659 -0.466 3.015
H -1.824 -0.861 -1.719
H -2.623 0.400 -0.774
H 2.215 -0.302 0.144
H 1.707 1.048 1.143

O=C(CF)OC(=O)CC(F)F:

1: O1-C2-C3-F4 -160°; O1-C2-O5-C6 -131°; C2-O5-C6-O7 16°; O5-C6-C8-C9 -160°; C6-C8-C9-F10 -171°, 0.00
2: O1-C2-C3-F4 159°; O1-C2-O5-C6 130°; C2-O5-C6-O7 -15°; O5-C6-C8-C9 -171°; C6-C8-C9-F10 72°, 0.31
3: O1-C2-C3-F4 -157°; O1-C2-O5-C6 -132°; C2-O5-C6-O7 13°; O5-C6-C8-C9 -49°; C6-C8-C9-F10 -62°, 0.68
4: O1-C2-C3-F4 12°; O1-C2-O5-C6 163°; C2-O5-C6-O7 -5°; O5-C6-C8-C9 -162°; C6-C8-C9-F10 -174°, 1.31
5: O1-C2-C3-F4 10°; O1-C2-O5-C6 166°; C2-O5-C6-O7 -6°; O5-C6-C8-C9 -51°; C6-C8-C9-F10 -176°, 1.48

16
O=C(CF)OC(=O)CC(F)F conformer 1, 0.00 kcal/mol
O -3.250 -0.388 -0.298
C -2.113 -0.716 -0.216
C -1.576 -2.001 -0.808
F -0.388 -2.371 -0.225
O -1.211 0.034 0.525
C -0.027 0.347 -0.079
O 0.145 0.257 -1.260
C 0.979 0.805 0.933
C 2.086 1.600 0.291
F 3.058 1.826 1.211
F 1.609 2.808 -0.097
H -1.422 -1.858 -1.875
H -2.316 -2.778 -0.633
H 0.497 1.403 1.703
H 1.397 -0.084 1.406
H 2.531 1.116 -0.576

16
O=C(CF)OC(=O)CC(F)F conformer 2, 0.31 kcal/mol
O 2.235 -2.439 0.415
C 1.799 -1.353 0.220
C 2.552 -0.082 0.547
F 2.065 0.990 -0.160
O 0.578 -1.184 -0.419
C -0.324 -0.352 0.180
O -0.221 0.011 1.316
C -1.456 -0.043 -0.753
C -2.350 1.036 -0.201
F -1.711 2.229 -0.255
F -3.454 1.134 -0.985
H 2.456 0.116 1.612
H 3.595 -0.240 0.284
H -1.064 0.267 -1.720
H -2.034 -0.955 -0.904
H -2.666 0.866 0.825

16
O=C(CF)OC(=O)CC(F)F conformer 3, 0.68 kcal/mol
O -2.164 1.426 -1.374
C -1.040 1.320 -1.008
C -0.027 2.440 -1.097
F 1.260 1.957 -1.101
O -0.562 0.101 -0.547
C 0.128 0.102 0.639
O 0.131 1.032 1.388
C 0.828 -1.210 0.840
C -0.078 -2.394 0.606
F -1.100 -2.364 1.497
F 0.624 -3.532 0.831
H -0.210 2.975 -2.026
H -0.159 3.101 -0.244
H 1.658 -1.264 0.135
H 1.213 -1.249 1.855
H -0.502 -2.441 -0.394

16
O=C(CF)OC(=O)CC(F)F conformer 4, 1.31 kcal/mol
O -3.308 -0.356 0.083
C -2.226 -0.184 -0.366
C -1.925 0.039 -1.833
F -3.106 0.276 -2.476
O -1.157 -0.114 0.540
C 0.145 -0.262 0.177
O 0.523 -0.549 -0.923
C 1.032 -0.065 1.374
C 2.453 0.214 0.961
F 3.236 0.242 2.068
F 2.521 1.442 0.387
H -1.261 0.892 -1.964
H -1.448 -0.843 -2.253
H 0.662 0.751 1.991
H 0.999 -0.976 1.973
H 2.862 -0.510 0.261

O=C(CF)OC(=O)CS:

1: O1-C2-C3-F4 -157°; O1-C2-O5-C6 -132°; C2-O5-C6-O7 13°; O5-C6-C8-S9 -72°; C6-C8-S9-H14 66°, 0.00
2: O1-C2-C3-F4 157°; O1-C2-O5-C6 130°; C2-O5-C6-O7 -12°; O5-C6-C8-S9 -76°; C6-C8-S9-H14 66°, 0.14
3: O1-C2-C3-F4 -157°; O1-C2-O5-C6 -133°; C2-O5-C6-O7 17°; O5-C6-C8-S9 -174°; C6-C8-S9-H14 177°, 1.08
4: O1-C2-C3-F4 14°; O1-C2-O5-C6 159°; C2-O5-C6-O7 -4°; O5-C6-C8-S9 -154°; C6-C8-S9-H14 -49°, 1.27
5: O1-C2-C3-F4 -173°; O1-C2-O5-C6 11°; C2-O5-C6-O7 -143°; O5-C6-C8-S9 43°; C6-C8-S9-H14 -97°, 1.58

14
O=C(CF)OC(=O)CS conformer 1, 0.00 kcal/mol
O 2.418 0.740 0.899
C 1.295 0.352 0.929
C 0.471 0.302 2.197
F -0.545 -0.619 2.103
O 0.700 -0.171 -0.206
C -0.553 0.286 -0.531
O -1.041 1.255 -0.030
C -1.153 -0.562 -1.611
S -0.347 -0.261 -3.208
H 0.046 1.287 2.377
H 1.135 0.019 3.010
H -1.087 -1.614 -1.345
H -2.192 -0.273 -1.733
H 0.850 -0.741 -2.853

14
O=C(CF)OC(=O)CS conformer 2, 0.14 kcal/mol
O -2.402 0.066 1.428
C -1.495 -0.258 0.732
C -1.338 -1.654 0.170
F -0.560 -1.656 -0.960
O -0.554 0.677 0.327
C 0.767 0.353 0.500
O 1.127 -0.581 1.155
C 1.644 1.349 -0.197
S 1.661 1.069 -1.988
H -0.876 -2.284 0.926
H -2.331 -2.023 -0.076
H 1.318 2.361 0.027
H 2.664 1.203 0.146
H 0.376 1.378 -2.191

14
O=C(CF)OC(=O)CS conformer 3, 1.08 kcal/mol
O -2.180 -1.529 1.372
C -1.608 -0.747 0.684
C -2.234 0.541 0.196
F -1.615 1.002 -0.941
O -0.337 -1.024 0.207
C 0.601 -0.031 0.323
O 0.471 0.904 1.056
C 1.775 -0.331 -0.559
S 3.071 0.893 -0.255
H -2.150 1.292 0.979
H -3.279 0.337 -0.024
H 2.117 -1.341 -0.345
H 1.427 -0.298 -1.590
H 3.941 0.332 -1.101

14
O=C(CF)OC(=O)CS conformer 4, 1.27 kcal/mol
O 2.388 -1.620 -0.531
C 1.565 -0.771 -0.586
C 1.679 0.491 -1.418
F 2.709 0.325 -2.300
O 0.367 -0.984 0.109
C -0.472 0.026 0.475
O -0.249 1.190 0.306
C -1.666 -0.550 1.190
S -3.138 0.483 1.068
H 0.756 0.673 -1.966
H 1.879 1.343 -0.775
H -1.911 -1.522 0.772
H -1.377 -0.704 2.230
H -2.531 1.620 1.426

O=C(CF)OC(=O)C[N+](=O)[O-]:

1: O1-C2-C3-F4 -157°; O1-C2-O5-C6 -133°; C2-O5-C6-O7 16°; O5-C6-C8-N9 -174°; C6-C8-N9-O10 86°, 0.00
2: O1-C2-C3-F4 5°; O1-C2-O5-C6 21°; C2-O5-C6-O7 -165°; O5-C6-C8-N9 51°; C6-C8-N9-O10 -172°, 0.10
3: O1-C2-C3-F4 -162°; O1-C2-O5-C6 -129°; C2-O5-C6-O7 14°; O5-C6-C8-N9 -24°; C6-C8-N9-O10 -75°, 0.86
4: O1-C2-C3-F4 0°; O1-C2-O5-C6 -5°; C2-O5-C6-O7 166°; O5-C6-C8-N9 -166°; C6-C8-N9-O10 -96°, 1.00
5: O1-C2-C3-F4 0°; O1-C2-O5-C6 179°; C2-O5-C6-O7 1°; O5-C6-C8-N9 -179°; C6-C8-N9-O10 -90°, 1.07

15
O=C(CF)OC(=O)C[N+](=O)[O-] conformer 1, 0.00 kcal/mol
O -0.119 -1.836 -2.547
C -0.342 -0.932 -1.813
C -1.623 -0.127 -1.829
F -1.437 1.115 -1.272
O 0.637 -0.496 -0.920
C 0.256 -0.288 0.370
O -0.752 -0.699 0.853
C 1.330 0.506 1.067
N 0.989 0.618 2.509
O 1.351 -0.297 3.228
O 0.363 1.605 2.853
H -1.928 -0.013 -2.866
H -2.382 -0.664 -1.265
H 1.373 1.507 0.649
H 2.286 -0.000 0.982

15
O=C(CF)OC(=O)C[N+](=O)[O-] conformer 2, 0.10 kcal/mol
O -0.812 1.260 0.512
C 0.241 0.806 0.829
C 1.498 1.570 1.150
F 1.246 2.908 1.132
O 0.511 -0.532 0.988
C -0.256 -1.520 0.416
O -0.129 -2.635 0.811
C -1.237 -1.176 -0.684
N -0.649 -0.374 -1.800
O -1.436 0.049 -2.621
O 0.565 -0.233 -1.828
H 1.862 1.272 2.132
H 2.247 1.323 0.397
H -2.081 -0.609 -0.308
H -1.569 -2.110 -1.125

15
O=C(CF)OC(=O)C[N+](=O)[O-] conformer 3, 0.86 kcal/mol
O -0.051 1.910 2.113
C -0.404 1.365 1.123
C -1.518 1.871 0.232
F -1.995 0.882 -0.593
O 0.148 0.136 0.752
C 0.614 0.041 -0.514
O 0.810 0.973 -1.234
C 0.838 -1.391 -0.934
N 1.056 -2.287 0.235
O 2.148 -2.216 0.772
O 0.134 -3.011 0.567
H -2.321 2.220 0.875
H -1.133 2.689 -0.373
H -0.046 -1.741 -1.458
H 1.721 -1.441 -1.561

15
O=C(CF)OC(=O)C[N+](=O)[O-] conformer 4, 1.00 kcal/mol
O -0.848 -0.978 1.186
C -0.009 -1.385 0.446
C 0.329 -2.829 0.173
F -0.482 -3.639 0.906
O 0.842 -0.615 -0.304
C 0.774 0.769 -0.382
O 1.702 1.348 -0.839
C -0.506 1.430 0.077
N -0.481 2.836 -0.419
O -0.089 3.690 0.356
O -0.854 3.014 -1.566
H 0.196 -3.032 -0.889
H 1.371 -3.006 0.439
H -0.564 1.452 1.159
H -1.381 0.946 -0.343

O=C(CF)OC(=O)Cc1ccccc1:

1: O1-C2-C3-F4 -5°; O1-C2-O5-C6 -23°; C2-O5-C6-O7 144°; O5-C6-C8-C9 -45°; C6-C8-C9-C10 115°, 0.00
2: O1-C2-C3-F4 157°; O1-C2-O5-C6 133°; C2-O5-C6-O7 -15°; O5-C6-C8-C9 -76°; C6-C8-C9-C10 109°, 0.58
3: O1-C2-C3-F4 -156°; O1-C2-O5-C6 -135°; C2-O5-C6-O7 18°; O5-C6-C8-C9 -172°; C6-C8-C9-C10 94°, 0.82
4: O1-C2-C3-F4 -158°; O1-C2-O5-C6 -131°; C2-O5-C6-O7 13°; O5-C6-C8-C9 -80°; C6-C8-C9-C10 -79°, 0.96
5: O1-C2-C3-F4 15°; O1-C2-O5-C6 161°; C2-O5-C6-O7 -11°; O5-C6-C8-C9 -79°; C6-C8-C9-C10 97°, 1.18

O=C(CO)OC(=O)CB(O)O:

1: O1-C2-C3-O4 -149°; C2-C3-O4-H14 77°; O1-C2-O5-C6 -133°; C2-O5-C6-O7 14°; O5-C6-C8-B9 95°; hydrogen bond O10-H···O4 1.90 Å, 0.00
2: O1-C2-C3-O4 -11°; C2-C3-O4-H14 14°; O1-C2-O5-C6 -166°; C2-O5-C6-O7 7°; O5-C6-C8-B9 -60°; hydrogen bond O4-H···O1 2.09 Å, 0.31
3: O1-C2-C3-O4 -152°; C2-C3-O4-H14 78°; O1-C2-O5-C6 -132°; C2-O5-C6-O7 13°; O5-C6-C8-B9 93°; hydrogen bond O10-H···O4 1.91 Å, 2.74

18
O=C(CO)OC(=O)CB(O)O conformer 1, 0.00 kcal/mol
O -3.165 0.711 1.083
C -2.005 0.467 0.967
C -1.018 0.528 2.121
O 0.295 0.884 1.730
O -1.472 0.202 -0.283
C -0.644 -0.894 -0.400
O -0.582 -1.730 0.458
C 0.126 -0.865 -1.667
B 1.575 -0.220 -1.504
O 2.091 0.264 -0.351
O 2.325 -0.179 -2.637
H -0.964 -0.460 2.568
H -1.427 1.227 2.848
H 0.321 1.829 1.565
H -0.416 -0.316 -2.435
H 0.264 -1.890 -2.007
H 1.507 0.238 0.418
H 3.190 0.204 -2.475

18
O=C(CO)OC(=O)CB(O)O conformer 2, 0.31 kcal/mol
O -0.448 -2.614 -0.553
C -0.781 -1.630 0.038
C -1.799 -1.659 1.152
O -2.427 -2.908 1.187
O -0.222 -0.436 -0.370
C -0.276 0.751 0.362
O -0.711 0.814 1.471
C 0.323 1.846 -0.447
B 1.847 1.617 -0.852
O 2.644 2.714 -0.853
O 2.360 0.416 -1.219
H -2.537 -0.872 0.997
H -1.285 -1.433 2.089
H -1.901 -3.507 0.647
H 0.201 2.781 0.091
H -0.235 1.908 -1.386
H 3.534 2.509 -1.148
H 1.714 -0.295 -1.206

18
O=C(CO)OC(=O)CB(O)O conformer 3, 2.74 kcal/mol
O -1.121 3.007 1.055
C -0.463 2.090 0.680
C 1.018 2.195 0.359
O 1.462 1.273 -0.617
O -1.063 0.865 0.423
C -0.463 -0.254 0.952
O 0.392 -0.179 1.789
C -0.998 -1.498 0.342
B -0.132 -2.010 -0.907
O 0.987 -1.409 -1.354
O -0.521 -3.129 -1.580
H 1.569 1.990 1.272
H 1.201 3.225 0.057
H 1.208 1.594 -1.485
H -2.028 -1.342 0.025
H -0.980 -2.276 1.106
H 1.245 -0.606 -0.886
H -1.313 -3.535 -1.231